**Heats of reaction (calculated, gas phase, 298.15 K, machine-learned potential, ±0.03 eV)**

reaction,heat of reaction (eV),ΔG (eV)
O=CC1CCCCC1=O + CN (methylamine) → CN=C1CCCCC1C=O + O (water),-0.051,0.001
O=CC1CCCCC1=O + [H][H] (hydrogen) → O=C1CCCCC1CO,-0.904,-0.498
C=CC1CC(=O)NC1=O + Br (hydrogen bromide) → CC(Br)C1CC(=O)NC1=O,-0.888,-0.402
C=CC1CC(=O)NC1=O + ClCl (chlorine) → C=CC1(Cl)CC(=O)NC1=O + Cl (hydrogen chloride),-1.148,-1.115
CC1CC(=O)NC1=O + ClCl (chlorine) → O=C1CC(CCl)C(=O)N1 + Cl (hydrogen chloride),-1.206,-1.168
CC1CC(=O)NC1=O + ClCl (chlorine) → CC1(Cl)CC(=O)NC1=O + Cl (hydrogen chloride),-1.199,-1.161
CSC1CC(=O)NC1=O + ClCl (chlorine) → CSC1C(=O)NC(=O)C1Cl + Cl (hydrogen chloride),-1.047,-1.022
CSC1CC(=O)NC1=O + ClCl (chlorine) → CSC1(Cl)CC(=O)NC1=O + Cl (hydrogen chloride),-1.171,-1.133
NCC1CC(=O)NC1=O + ClCl (chlorine) → NC(Cl)C1CC(=O)NC1=O + Cl (hydrogen chloride),-1.523,-1.470
NCC1CC(=O)NC1=O + ClCl (chlorine) → NCC1(Cl)CC(=O)NC1=O + Cl (hydrogen chloride),-1.225,-1.189
O=C1CC(Br)C(=O)N1 + ClCl (chlorine) → O=C1CC(Cl)(Br)C(=O)N1 + Cl (hydrogen chloride),-1.033,-0.999
O=C1CC(Br)C(=O)N1 + Cl (hydrogen chloride) → O=C1CC(Cl)C(=O)N1 + Br (hydrogen bromide),0.106,0.101
O=C1CC(CO)C(=O)N1 → C=C1CC(=O)NC1=O + O (water),0.379,-0.116
O=C1CC(CO)C(=O)N1 + ClCl (chlorine) → O=C1CC(Cl)(CO)C(=O)N1 + Cl (hydrogen chloride),-1.139,-1.120
O=C1CC(Cl)C(=O)N1 + ClCl (chlorine) → O=C1NC(=O)C(Cl)C1Cl + Cl (hydrogen chloride),-1.038,-0.989
O=C1CC(Cl)C(=O)N1 + ClCl (chlorine) → O=C1CC(Cl)(Cl)C(=O)N1 + Cl (hydrogen chloride),-1.056,-1.022